# Cube of single atoms of H, Na and O, Na6H6O7, computed

Start (Å):
O 0.02 -0.00 0.04
H 1.57 0.00 0.02
Na 3.24 0.06 -0.04
O 3.42 1.59 0.01
H 3.43 2.88 -0.07
Na 2.05 3.39 0.12
O 0.61 3.45 -0.02
H -0.00 2.36 -0.10
Na 0.00 0.04 2.41
O 2.31 -0.04 3.39
H 3.39 0.45 3.41
Na 3.47 2.12 3.42
O 3.13 3.40 3.33
H 1.45 3.44 3.34
Na -0.04 3.25 3.45
O -0.15 1.57 3.30
H 3.42 -0.10 1.69
Na 3.41 3.49 1.83
O -0.03 3.50 1.69

Relaxed: Na6H6O7
Energy released: 4535 kJ/mol, ±2%

Relaxed positions (Å):
O 0.95 1.00 0.31
H 0.54 0.40 -0.32
Na 3.26 1.07 1.02
O 3.75 2.81 -0.49
H 4.44 2.75 -1.14
Na 1.58 2.88 -0.79
O -0.21 3.30 0.97
H 0.07 2.37 0.76
Na 0.80 -0.05 2.30
O 2.94 -0.53 2.59
H -0.20 0.96 4.77
Na 2.69 1.03 4.12
O 2.96 2.71 2.75
H 2.23 2.91 2.15
Na 0.48 3.23 3.19
O 0.44 1.23 4.11
H 3.35 -1.39 2.62
Na 3.50 4.19 1.18
O 1.11 3.99 1.12


# Fish of single atoms of Be, Be15

Start (Å):
Be (4.92, 0.06, -0.06); Be (3.42, 0.72, 0.08); Be (1.83, 1.46, 0.04); Be (0.33, 2.29, -0.00); Be (-1.01, 1.53, 0.04); Be (-2.33, 0.30, -0.03); Be (-3.69, -0.72, -0.06); Be (-4.90, -1.68, 0.10); Be (-4.86, -0.05, 0.01); Be (-4.75, 1.72, 0.01); Be (-3.71, 0.81, -0.01); Be (-1.08, -1.50, -0.05); Be (0.34, -2.27, -0.07); Be (1.78, -1.43, 0.10); Be (3.37, -0.79, 0.01)

Relaxed: Be15
Energy released: 33.0 eV, ±2%


# Fish of single atoms of C, H, N and O, C4H3N3O4

Start (Å):
C 3.57 -0.03 -0.06
O 1.26 1.13 -0.05
H 0.16 1.82 0.04
C -0.74 1.11 -0.07
N -1.78 0.30 0.03
O -2.74 -0.60 -0.04
H -3.67 -1.24 0.03
C -3.63 -0.04 -0.04
N -3.56 1.25 -0.03
O -2.82 0.54 0.04
H -0.84 -1.05 -0.00
C 0.24 -1.74 0.03
N 1.26 -1.23 -0.05
O 2.50 -0.50 -0.04

Relaxed: CHNO2, CHNO, CHN and CO
Energy released: 72.8 eV, ±2%


# Heart of single atoms of C and F, C11F8

Start (Å):
C -0.02 1.35 0.00
C 0.49 2.37 0.01
C 1.49 2.92 -0.07
C 2.87 2.86 0.05
C 4.03 0.80 -0.05
C 3.65 -0.35 -0.01
F 2.93 -1.10 -0.05
C 2.12 -2.04 0.03
F 0.98 -2.92 0.04
F 0.24 -3.75 -0.03
F -1.07 -2.79 0.02
C -2.00 -2.07 -0.11
C -2.92 -1.12 -0.08
C -3.70 -0.16 0.11
F -3.92 0.95 0.11
C -3.73 2.06 -0.01
F -2.80 2.94 0.10
F -1.58 2.90 0.13
F -0.55 2.43 -0.08

Relaxed: C9F4 and 2 CF2
Energy released: 89.2 eV, ±2%


# Snake of single atoms of Be, Be12

Start (Å):
Be (-0.06, -0.02, 0.00); Be (0.78, 1.46, 0.06); Be (2.15, 2.24, -0.01); Be (3.46, 1.23, -0.00); Be (4.32, -0.22, 0.01); Be (5.30, -1.57, -0.04); Be (6.60, -2.17, -0.06); Be (7.75, -0.94, 0.08); Be (8.52, 0.47, 0.03); Be (9.55, 1.69, 0.01); Be (11.05, 2.00, -0.02); Be (12.11, 0.80, -0.01)

Relaxed: Be12
Energy released: 15.9 eV, ±2%

Relaxed positions (Å):
Be (-5.73, 0.32, 0.03); Be (-3.58, 0.18, 0.03); Be (-1.47, 0.07, 0.03); Be (0.66, 0.01, 0.02); Be (2.79, 0.01, 0.01); Be (4.91, 0.07, -0.00); Be (7.04, 0.19, -0.01); Be (9.15, 0.36, -0.01); Be (11.27, 0.58, -0.02); Be (13.38, 0.82, -0.02); Be (15.49, 1.06, -0.01); Be (17.63, 1.30, 0.01)


# Spring of single atoms of C and F, C14F10

Start (Å):
F (1.70, 1.20, 0.25); F (0.51, 2.03, 0.45); F (-0.75, 2.05, 0.88); C (-1.70, 1.12, 1.15); F (-2.04, -0.14, 1.53); C (-1.62, -1.43, 1.68); F (-0.44, -2.16, 1.93); C (0.84, -1.84, 2.21); C (1.85, -0.90, 2.58); C (2.05, 0.38, 2.82); C (1.41, 1.63, 3.12); F (0.22, 2.06, 3.38); C (-0.96, 1.83, 3.73); C (-2.06, 0.76, 3.85); F (-1.93, -0.48, 4.30); C (-1.23, -1.61, 4.47); F (-0.01, -2.11, 4.66); C (1.32, -1.66, 5.10); C (2.05, -0.65, 5.41); C (2.10, 0.78, 5.59); C (1.08, 1.80, 5.92); F (-0.13, 2.15, 6.22); C (-1.39, 1.60, 6.36); F (-2.08, 0.57, 6.80)

Relaxed: C4F3, C4F2, C4F, C2F2 and F2
Energy released: 54.8 eV, ±2%

Relaxed positions (Å):
F 1.20 1.61 -0.77
F 0.29 2.59 -0.32
F -1.46 3.97 1.37
C -1.71 3.08 2.24
F -1.62 -1.20 1.97
C -1.65 -1.94 3.02
F 1.73 -3.14 2.79
C 1.67 -1.88 2.75
C 1.62 -0.68 2.69
C 1.55 0.69 2.64
C 1.48 1.89 2.61
F 1.41 3.16 2.56
C -1.92 2.24 3.07
C -2.23 1.24 4.03
F -3.42 0.62 3.89
C -1.68 -2.62 4.00
F -1.74 -3.36 5.04
C 1.33 -2.54 5.92
C 1.52 -1.32 6.21
C 1.68 0.01 6.06
C 1.81 1.21 5.90
F 1.96 2.45 5.74
C -1.43 0.89 5.03
F -1.61 0.00 5.95